**Computed conformers (isolated molecules, atoms numbered as in the SMILES, hydrogens last, machine-learned potential, ±0.4 kJ/mol)**

**O[C@@]1(SC2CCCCCCC2)CSC[C@@H]2CC[C@H]3CCC[C@H]3[C@@H]21**

conformer: shape | energy above the lowest (kJ/mol)
1: H24-O1-C2-S3 -148°; O1-C2-S3-C4 -47°; C2-S3-C4-C5 -144° | 0.00
2: H24-O1-C2-S3 -153°; O1-C2-S3-C4 43°; C2-S3-C4-C5 139° | 0.96
3: H24-O1-C2-S3 -146°; O1-C2-S3-C4 -36°; C2-S3-C4-C5 82° | 10.76
4: H24-O1-C2-S3 -152°; O1-C2-S3-C4 52°; C2-S3-C4-C5 109° | 11.56
5: H24-O1-C2-S3 -151°; O1-C2-S3-C4 45°; C2-S3-C4-C5 134° | 11.74

**Cc1ccc([C@@H]2C(=O)NC(=O)[C@@H]2C(N)=O)cc1**

1: C4-C5-C6-C7 -109°; C10-C12-C13-N14 14°; C12-C13-N14-H26 4°; hydrogen bond N14-H···O11 2.02 Å | 0.00
2: C4-C5-C6-C7 65°; C10-C12-C13-N14 13°; C12-C13-N14-H26 6°; hydrogen bond N14-H···O11 2.02 Å | 0.03
3: C4-C5-C6-C7 -125°; C10-C12-C13-N14 11°; C12-C13-N14-H26 7°; hydrogen bond N14-H···O11 2.03 Å | 0.25
4: C4-C5-C6-C7 36°; C10-C12-C13-N14 135°; C12-C13-N14-H26 6° | 9.13
5: C4-C5-C6-C7 -146°; C10-C12-C13-N14 134°; C12-C13-N14-H26 174° | 9.23

**Cc1ccc([C@@H]2C(=O)NC(=O)[C@H]2C(N)=O)cc1**

1: C4-C5-C6-C7 -156°; C10-C12-C13-N14 -48°; C12-C13-N14-H26 175°; hydrogen bond N14-H···O11 2.09 Å | 0.00
2: C4-C5-C6-C7 -155°; C10-C12-C13-N14 -48°; C12-C13-N14-H26 175°; hydrogen bond N14-H···O11 2.09 Å | 0.10
3: C4-C5-C6-C7 -158°; C10-C12-C13-N14 -47°; C12-C13-N14-H26 18°; hydrogen bond N14-H···O11 2.09 Å | 0.13
4: C4-C5-C6-C7 27°; C10-C12-C13-N14 -49°; C12-C13-N14-H26 19°; hydrogen bond N14-H···O11 2.10 Å | 0.15

**CC(=O)C/C(C)=C/c1ccccc1**

1: C1-C2-C4-C5 74°; C2-C4-C5-C6 63°; C5-C7-C8-C9 -41° | 0.00
2: C1-C2-C4-C5 -64°; C2-C4-C5-C6 -63°; C5-C7-C8-C9 42° | 0.24
3: C1-C2-C4-C5 174°; C2-C4-C5-C6 -67°; C5-C7-C8-C9 -140° | 1.05
4: C1-C2-C4-C5 -82°; C2-C4-C5-C6 164°; C5-C7-C8-C9 140° | 4.90

**NC[C@@H]1C[N@]1[SiH3]**

1: H7-N1-C2-C3 62°; N1-C2-C3-C4 132° | 0.00
2: H7-N1-C2-C3 156°; N1-C2-C3-C4 28° | 0.76
3: H7-N1-C2-C3 -56°; N1-C2-C3-C4 149° | 1.62
4: H7-N1-C2-C3 68°; N1-C2-C3-C4 -92° | 3.09
5: H7-N1-C2-C3 178°; N1-C2-C3-C4 -89° | 6.81

**C=CC/C=C/C(=O)C[N+](=O)[O-]**

1: C1-C2-C3-C4 8°; C2-C3-C4-C5 -122°; C4-C5-C6-O7 166°; C5-C6-C8-N9 -56°; C6-C8-N9-O10 -52° | 0.00
2: C1-C2-C3-C4 -116°; C2-C3-C4-C5 9°; C4-C5-C6-O7 -167°; C5-C6-C8-N9 57°; C6-C8-N9-O10 -127° | 1.06
3: C1-C2-C3-C4 -116°; C2-C3-C4-C5 9°; C4-C5-C6-O7 167°; C5-C6-C8-N9 -57°; C6-C8-N9-O10 128° | 1.36
4: C1-C2-C3-C4 -117°; C2-C3-C4-C5 -119°; C4-C5-C6-O7 -5°; C5-C6-C8-N9 -22°; C6-C8-N9-O10 -76° | 1.62
5: C1-C2-C3-C4 -116°; C2-C3-C4-C5 -117°; C4-C5-C6-O7 179°; C5-C6-C8-N9 -179°; C6-C8-N9-O10 88° | 1.88